**Electron affinities of radicals (computed, gas phase, 298.15 K, machine-learned potential, ±0.4 kcal/mol)**

radical	anion	electron affinity (kcal/mol)
C[C]1CCC1=O	C[C-]1CCC1=O	36.5
CC1C[CH]C1=O	CC1C[CH-]C1=O	41.6
CC[C]1CCC1=O	CC[C-]1CCC1=O	37.9
CCC1C[CH]C1=O	CCC1C[CH-]C1=O	42.0
CN(C)[C]1CCC1=O	CN(C)[C-]1CCC1=O	24.5
CN(C)C1C[CH]C1=O	CN(C)C1C[CH-]C1=O	45.0
CP(C)[C]1CCC1=O	CP(C)[C-]1CCC1=O	46.3
CP(C)C1C[CH]C1=O	CP(C)C1C[CH-]C1=O	48.0